Conformers, calculated (gas phase, atoms numbered as in the SMILES, hydrogens last, machine-learned potential, ±0.4 kJ/mol):

CC#CNC(C(=O)O)C(=O)O:

| conformer | shape | relative energy (kJ/mol) |
| --- | --- | --- |
| 1 | C3-N4-C5-C6 99°; N4-C5-C6-O7 180°; C5-C6-O8-H17 3°; N4-C5-C9-O10 12°; C5-C9-O11-H18 11°; hydrogen bond N4-H···O10 2.12 Å; hydrogen bond O8-H···N4 1.98 Å; hydrogen bond O11-H···O7 1.85 Å | 0.0 |
| 2 | C3-N4-C5-C6 72°; N4-C5-C6-O7 -158°; C5-C6-O8-H17 -7°; N4-C5-C9-O10 -31°; C5-C9-O11-H18 -8°; hydrogen bond O8-H···N4 2.03 Å; hydrogen bond O11-H···O7 1.74 Å | 10.7 |
| 3 | C3-N4-C5-C6 -176°; N4-C5-C6-O7 16°; C5-C6-O8-H17 -177°; N4-C5-C9-O10 -41°; C5-C9-O11-H18 179° | 14.6 |
| 4 | C3-N4-C5-C6 58°; N4-C5-C6-O7 38°; C5-C6-O8-H17 -179°; N4-C5-C9-O10 -16°; C5-C9-O11-H18 178° | 14.6 |
| 5 | C3-N4-C5-C6 155°; N4-C5-C6-O7 -11°; C5-C6-O8-H17 179°; N4-C5-C9-O10 120°; C5-C9-O11-H18 179° | 18.4 |

18
CC#CNC(C(=O)O)C(=O)O conformer 1, 0.0 kJ/mol
C -0.8740 3.6034 -0.0626
C -0.8457 2.1505 0.0863
C -0.8528 0.9514 0.1993
N -0.7895 -0.4019 0.3802
C 0.3327 -1.0703 -0.2490
C 1.4649 -1.3493 0.7382
O 2.4768 -1.9044 0.3824
O 1.2498 -0.9545 1.9778
C -0.1432 -2.3764 -0.9011
O -1.3123 -2.6090 -1.0374
O 0.8160 -3.1849 -1.3251
H -0.2074 4.0823 0.6515
H -0.5744 3.8988 -1.0659
H -1.8812 3.9763 0.1126
H -1.6494 -0.8867 0.1431
H 0.7699 -0.4649 -1.0479
H 0.3453 -0.5884 1.9946
H 1.6742 -2.8720 -0.9769

18
CC#CNC(C(=O)O)C(=O)O conformer 2, 10.7 kJ/mol
C 3.0340 -0.0403 1.1670
C 1.8751 -0.3998 0.3556
C 0.9183 -0.7229 -0.3000
N -0.1791 -0.9649 -1.0881
C -1.3726 -0.2494 -0.6612
C -1.2240 1.2397 -0.9653
O -1.8660 2.0891 -0.3955
O -0.3923 1.5335 -1.9503
C -1.7986 -0.6043 0.7787
O -1.5817 -1.7059 1.1987
O -2.4562 0.3206 1.4617
H 3.0449 -0.5975 2.1010
H 3.9579 -0.2445 0.6299
H 3.0092 1.0218 1.4029
H -0.3648 -1.9547 -1.1712
H -2.1999 -0.5823 -1.2957
H 0.0435 0.7065 -2.2167
H -2.4478 1.1554 0.9485

18
CC#CNC(C(=O)O)C(=O)O conformer 3, 14.6 kJ/mol
C -1.9352 0.8342 -3.0682
C -0.9545 0.8611 -1.9861
C -0.1454 0.9099 -1.0939
N 0.8032 0.9090 -0.1209
C 0.9113 -0.3085 0.6412
C 1.9360 -0.0917 1.7394
O 2.3306 0.9837 2.0908
O 2.3153 -1.2545 2.2893
C -0.4071 -0.7094 1.3131
O -1.1454 0.0685 1.8482
O -0.6256 -2.0299 1.2313
H -2.3663 -0.1607 -3.1635
H -1.4813 1.0985 -4.0216
H -2.7472 1.5313 -2.8698
H 0.8029 1.7277 0.4712
H 1.2370 -1.1279 0.0031
H 2.9282 -1.0379 3.0038
H -1.4566 -2.2036 1.6927

18
CC#CNC(C(=O)O)C(=O)O conformer 4, 14.6 kJ/mol
C -1.9622 -3.1598 -0.1981
C -1.4980 -1.7902 -0.4015
C -1.1244 -0.6604 -0.5952
N -0.7318 0.6328 -0.7379
C 0.2260 1.0976 0.2312
C 1.5139 0.2659 0.2428
O 2.0336 -0.1715 -0.7443
O 1.9829 0.0942 1.4872
C 0.6019 2.5265 -0.1156
O 0.3813 3.0440 -1.1737
O 1.2418 3.1232 0.9005
H -2.4417 -3.5303 -1.1025
H -1.1346 -3.8258 0.0391
H -2.6883 -3.2121 0.6110
H -0.4781 0.8967 -1.6794
H -0.2063 1.0762 1.2300
H 2.8005 -0.4147 1.4092
H 1.4835 4.0078 0.5970

CC#CN[C@@H](C(=O)O)[S@@](C)=O:

| conformer | shape | relative energy (kJ/mol) |
| --- | --- | --- |
| 1 | C3-N4-C5-C6 139°; N4-C5-C6-O7 -11°; C5-C6-O8-H17 -12°; N4-C5-S9-C10 68°; hydrogen bond N4-H···O7 2.12 Å; hydrogen bond O8-H···O11 1.75 Å | 0.0 |
| 2 | C3-N4-C5-C6 140°; N4-C5-C6-O7 -11°; C5-C6-O8-H17 -12°; N4-C5-S9-C10 68°; hydrogen bond N4-H···O7 2.12 Å; hydrogen bond O8-H···O11 1.75 Å | 0.0 |
| 3 | C3-N4-C5-C6 90°; N4-C5-C6-O7 -174°; C5-C6-O8-H17 -2°; N4-C5-S9-C10 -78°; hydrogen bond N4-H···O11 2.01 Å; hydrogen bond O8-H···N4 2.01 Å | 13.1 |
| 4 | C3-N4-C5-C6 172°; N4-C5-C6-O7 -157°; C5-C6-O8-H17 176°; N4-C5-S9-C10 176° | 18.4 |
| 5 | C3-N4-C5-C6 72°; N4-C5-C6-O7 14°; C5-C6-O8-H17 -178°; N4-C5-S9-C10 -70°; hydrogen bond N4-H···O11 2.14 Å | 20.4 |

CC#CN[C@@H](CC)C(=O)O:

| conformer | shape | relative energy (kJ/mol) |
| --- | --- | --- |
| 1 | C3-N4-C5-C6 78°; N4-C5-C6-C7 64°; N4-C5-C8-O9 6°; C5-C8-O10-H21 -178° | 0.0 |
| 2 | C3-N4-C5-C6 163°; N4-C5-C6-C7 -66°; N4-C5-C8-O9 -28°; C5-C8-O10-H21 177° | 2.7 |
| 3 | C3-N4-C5-C6 100°; N4-C5-C6-C7 -60°; N4-C5-C8-O9 -3°; C5-C8-O10-H21 179°; hydrogen bond N4-H···O9 2.15 Å | 3.3 |
| 4 | C3-N4-C5-C6 162°; N4-C5-C6-C7 60°; N4-C5-C8-O9 -22°; C5-C8-O10-H21 178° | 4.1 |
| 5 | C3-N4-C5-C6 -61°; N4-C5-C6-C7 -59°; N4-C5-C8-O9 -140°; C5-C8-O10-H21 179° | 6.7 |